## Bond lengths and angles (computed, gas phase, atoms numbered as in the SMILES, hydrogens last)

### N#Cc1c[nH]c2cc(Cc3ccccc3)ccc12

bond: length (Å)
N1#C2: 1.159
C2-C3: 1.418
C3:C4: 1.373
C4:N5: 1.365
N5:C6: 1.378
C6:C7: 1.395
C7:C8: 1.384
C8-C9: 1.516
C9-C10: 1.503
C10:C11: 1.393
C11:C12: 1.392
C12:C13: 1.389
C13:C14: 1.392
C14:C15: 1.389
C8:C16: 1.413
C16:C17: 1.380
C17:C18: 1.400
C18:C3: 1.438
C18:C6: 1.404
C15:C10: 1.396
C4-H19: 1.075
N5-H20: 1.002
C7-H21: 1.082
C9-H22: 1.092
C9-H23: 1.093
C11-H24: 1.083
C12-H25: 1.081
C13-H26: 1.081
C14-H27: 1.081
C15-H28: 1.083
C16-H29: 1.082
C17-H30: 1.081

angle: value (degrees)
N1-C2-C3: 178.6
C2-C3-C4: 126.1
C2-C3-C18: 126.7
C4-C3-C18: 107.2
C3-C4-N5: 109.0
C4-N5-C6: 109.7
N5-C6-C7: 129.8
N5-C6-C18: 107.5
C7-C6-C18: 122.7
C6-C7-C8: 117.7
C7-C8-C9: 121.6
C7-C8-C16: 120.0
C9-C8-C16: 118.4
C8-C9-C10: 114.4

### N#Cc1c[nH]c2cc(Cl)ccc12

bond: length (Å)
N1#C2: 1.159
C2-C3: 1.418
C3:C4: 1.372
C4:N5: 1.366
N5:C6: 1.377
C6:C7: 1.394
C7:C8: 1.381
C8-Cl9: 1.731
C8:C10: 1.405
C10:C11: 1.381
C11:C12: 1.399
C12:C3: 1.437
C12:C6: 1.406
C4-H13: 1.075
N5-H14: 1.002
C7-H15: 1.080
C10-H16: 1.079
C11-H17: 1.081

angle: value (degrees)
N1-C2-C3: 178.5
C2-C3-C4: 126.2
C2-C3-C12: 126.5
C4-C3-C12: 107.2
C3-C4-N5: 109.1
C4-N5-C6: 109.6
N5-C6-C7: 129.9
N5-C6-C12: 107.6
C7-C6-C12: 122.5
C6-C7-C8: 116.2
C7-C8-Cl9: 118.8
C7-C8-C10: 122.7
Cl9-C8-C10: 118.4
C8-C10-C11: 120.3

### N#Cc1ccc2c(CN)c[nH]c2c1

bond: length (Å)
N1#C2: 1.159
C2-C3: 1.434
C3:C4: 1.412
C4:C5: 1.380
C5:C6: 1.402
C6:C7: 1.435
C7-C8: 1.492
C8-N9: 1.464
C7:C10: 1.368
C10:N11: 1.376
N11:C12: 1.373
C12:C13: 1.391
C13:C3: 1.390
C12:C6: 1.413
C4-H14: 1.080
C5-H15: 1.080
C8-H16: 1.096
C8-H17: 1.092
N9-H18: 1.012
N9-H19: 1.011
C10-H20: 1.077
N11-H21: 1.001
C13-H22: 1.080

angle: value (degrees)
N1-C2-C3: 179.8
C2-C3-C4: 119.2
C2-C3-C13: 119.1
C4-C3-C13: 121.7
C3-C4-C5: 120.7
C4-C5-C6: 118.9
C5-C6-C7: 133.4
C5-C6-C12: 119.4
C7-C6-C12: 107.2
C6-C7-C8: 127.0
C6-C7-C10: 106.3
C8-C7-C10: 126.7
C7-C8-N9: 110.6
C7-C10-N11: 110.1

### N#Cc1ccc2c(CO)c[nH]c2c1

bond: length (Å)
N1#C2: 1.159
C2-C3: 1.434
C3:C4: 1.412
C4:C5: 1.380
C5:C6: 1.401
C6:C7: 1.435
C7-C8: 1.489
C8-O9: 1.423
C7:C10: 1.369
C10:N11: 1.375
N11:C12: 1.374
C12:C13: 1.390
C13:C3: 1.390
C12:C6: 1.412
C4-H14: 1.080
C5-H15: 1.081
C8-H16: 1.089
C8-H17: 1.094
O9-H18: 0.959
C10-H19: 1.077
N11-H20: 1.002
C13-H21: 1.080

angle: value (degrees)
N1-C2-C3: 179.8
C2-C3-C4: 119.1
C2-C3-C13: 119.1
C4-C3-C13: 121.8
C3-C4-C5: 120.6
C4-C5-C6: 118.8
C5-C6-C7: 133.3
C5-C6-C12: 119.5
C7-C6-C12: 107.2
C6-C7-C8: 126.7
C6-C7-C10: 106.4
C8-C7-C10: 126.9
C7-C8-O9: 112.8
C7-C10-N11: 110.0

### N#Cc1ccc2c(Cl)c[nH]c2c1

bond: length (Å)
N1#C2: 1.159
C2-C3: 1.434
C3:C4: 1.412
C4:C5: 1.379
C5:C6: 1.400
C6:C7: 1.426
C7-Cl8: 1.710
C7:C9: 1.366
C9:N10: 1.375
N10:C11: 1.372
C11:C12: 1.390
C12:C3: 1.389
C11:C6: 1.412
C4-H13: 1.080
C5-H14: 1.080
C9-H15: 1.075
N10-H16: 1.002
C12-H17: 1.080

angle: value (degrees)
N1-C2-C3: 179.9
C2-C3-C4: 119.2
C2-C3-C12: 119.0
C4-C3-C12: 121.9
C3-C4-C5: 120.6
C4-C5-C6: 118.6
C5-C6-C7: 134.0
C5-C6-C11: 120.0
C7-C6-C11: 106.0
C6-C7-Cl8: 125.7
C6-C7-C9: 108.1
Cl8-C7-C9: 126.2
C7-C9-N10: 108.7
C9-N10-C11: 109.3

### N#Cc1ccc2c(N)c[nH]c2c1

bond: length (Å)
N1#C2: 1.159
C2-C3: 1.434
C3:C4: 1.412
C4:C5: 1.380
C5:C6: 1.401
C6:C7: 1.431
C7-N8: 1.404
C7:C9: 1.368
C9:N10: 1.386
N10:C11: 1.366
C11:C12: 1.391
C12:C3: 1.390
C11:C6: 1.414
C4-H13: 1.080
C5-H14: 1.081
N8-H15: 1.008
N8-H16: 1.009
C9-H17: 1.076
N10-H18: 1.001
C12-H19: 1.080

angle: value (degrees)
N1-C2-C3: 179.8
C2-C3-C4: 119.1
C2-C3-C12: 119.1
C4-C3-C12: 121.8
C3-C4-C5: 120.5
C4-C5-C6: 119.0
C5-C6-C7: 133.4
C5-C6-C11: 119.7
C7-C6-C11: 107.0
C6-C7-N8: 124.6
C6-C7-C9: 106.8
N8-C7-C9: 128.5
C7-C9-N10: 109.4
C9-N10-C11: 109.0